Calculated positions (bohr) and forces (hartree/bohr, ±0.00018), one bond to hydrogen stretched or pressed. Atoms in the order of the SMILES, hydrogens last

| molecule | bond | relaxed length (bohr) | length (bohr) | force on H, away from its neighbour (hartree/bohr) | energy above the relaxed shape (hartree) |
| --- | --- | --- | --- | --- | --- |
| C=C(C)CC(N)(O)O | C1–H10 | 2.046 | 2.454 | -0.0807 | 0.0201 |
| CC(C)C/N=C/[SiH3] | C4–H16 | 2.063 | 2.270 | -0.0501 | 0.0058 |
| CC(=O)O[C@@H]1N[C@H]1Cc1ccccc1 | C14–H27 | 2.048 | 1.801 | 0.1290 | 0.0140 |
| C#CCC/C(O)=C\OC(F)(F)F | C1–H13 | 2.005 | 2.609 | -0.1068 | 0.0427 |

# C=C(C)CC(N)(O)O

{"atoms": ["C", "C", "C", "C", "C", "N", "O", "O", "H", "H", "H", "H", "H", "H", "H", "H", "H", "H", "H"],
 "positions": [[2.84, -0.238, 3.075], [1.701, -1.182, 1.026], [3.143, -2.507, -1.02], [-1.11, -0.915, 0.689], [-1.876, 1.437, -0.834], [-4.559, 1.836, -1.05], [-0.972, 3.638, 0.312], [-0.885, 1.116, -3.27], [4.864, -0.373, 3.319], [1.554, 0.834, 4.869], [2.824, -1.598, -2.836], [2.491, -4.458, -1.191], [5.159, -2.53, -0.611], [-2.029, -0.754, 2.525], [-1.881, -2.565, -0.283], [-5.421, 0.226, -1.608], [-5.282, 2.384, 0.63], [0.754, 3.314, 0.796], [-1.53, 2.513, -4.239]],
 "forces": [[-0.0381, 0.031, 0.0522], [-0.0042, 0.0025, 0.0038], [0.0012, -0.0004, 0.0005], [-0.0015, -0.0008, -0.0006], [0.0002, 0.0004, 0.0001], [0.0002, -0.0002, -0.0001], [0.0002, -0.0002, -0.0001], [0.0003, -0.0001, 0.0], [-0.0008, 0.0017, 0.0032], [0.0423, -0.035, -0.0591], [-0.0001, 0.0003, 0.0], [0.0, 0.0004, 0.0003], [0.0, -0.0001, -0.0003], [0.0007, -0.0001, -0.0003], [0.0003, 0.0005, 0.0002], [-0.0001, 0.0, 0.0001], [0.0, 0.0, 0.0], [-0.0004, 0.0, 0.0002], [-0.0001, 0.0001, -0.0002]]}

# CC(C)C/N=C/[SiH3]

{"atoms": ["C", "C", "C", "C", "N", "C", "Si", "H", "H", "H", "H", "H", "H", "H", "H", "H", "H", "H", "H", "H"],
 "positions": [[-0.815, -3.348, -0.321], [1.299, -2.128, 1.202], [3.729, -3.657, 0.994], [1.775, 0.577, 0.328], [-0.421, 2.163, 0.771], [-1.378, 3.312, -1.122], [-4.209, 5.393, -0.668], [-1.147, -5.283, 0.301], [-2.578, -2.303, -0.13], [-0.317, -3.404, -2.323], [0.726, -2.041, 3.184], [3.446, -5.579, 1.675], [5.247, -2.806, 2.095], [4.349, -3.769, -0.969], [2.322, 0.577, -1.678], [3.491, 1.452, 1.53], [-0.529, 3.085, -3.009], [-6.273, 4.521, -2.331], [-3.552, 8.002, -1.414], [-5.004, 5.314, 1.992]],
 "forces": [[-0.0007, 0.0008, -0.0001], [0.0021, 0.0006, 0.0016], [-0.0003, 0.0001, 0.0005], [0.0326, 0.0173, 0.0236], [0.0021, -0.0001, 0.0013], [0.0005, -0.0002, -0.0007], [0.0, 0.0002, 0.0001], [0.0003, 0.0002, 0.0001], [0.0002, -0.0002, 0.0], [0.0001, -0.0001, -0.0003], [-0.0001, 0.0, -0.0001], [-0.0001, -0.0002, -0.0002], [-0.0001, 0.0001, 0.0], [0.0002, 0.0, -0.0004], [0.0013, 0.001, 0.0011], [-0.0379, -0.0191, -0.0266], [0.0, 0.0001, 0.0002], [-0.0001, -0.0001, -0.0001], [0.0, -0.0001, 0.0], [0.0, -0.0001, 0.0]]}

# CC(=O)O[C@@H]1N[C@H]1Cc1ccccc1

{"atoms": ["C", "C", "O", "O", "C", "N", "C", "C", "C", "C", "C", "C", "C", "C", "H", "H", "H", "H", "H", "H", "H", "H", "H", "H", "H", "H", "H"],
 "positions": [[3.889, -1.81, -7.883], [2.431, -1.918, -5.46], [1.431, -3.762, -4.59], [2.358, 0.384, -4.337], [0.845, 0.486, -2.158], [-1.76, 1.183, -2.594], [-0.025, 2.985, -1.352], [-0.325, 3.7, 1.406], [-1.037, 1.535, 3.1], [0.812, 0.063, 4.266], [0.149, -1.987, 5.769], [-2.383, -2.597, 6.126], [-4.244, -1.143, 4.977], [-3.571, 0.91, 3.479], [2.738, -0.86, -9.298], [5.612, -0.721, -7.638], [4.309, -3.714, -8.511], [1.254, -0.982, -0.801], [-2.864, 0.296, -1.297], [0.461, 4.544, -2.584], [-1.767, 5.17, 1.527], [1.446, 4.542, 2.049], [2.784, 0.531, 3.996], [1.606, -3.104, 6.665], [-2.901, -4.19, 7.294], [-6.216, -1.599, 5.251], [-4.852, 1.916, 2.711]],
 "forces": [[0.0002, 0.0, -0.0002], [-0.0004, -0.0005, 0.0008], [0.0002, 0.0005, -0.0004], [0.0002, -0.0003, -0.0003], [0.0003, 0.0001, 0.0002], [-0.0005, -0.0001, 0.0], [0.0, 0.0002, -0.0001], [0.0, 0.0001, 0.0001], [0.0006, -0.0019, 0.0014], [0.0007, -0.0002, 0.0001], [-0.0005, 0.0002, 0.0], [-0.0002, -0.0004, 0.0001], [0.002, -0.0007, 0.0008], [0.0887, -0.0694, 0.0527], [-0.0001, 0.0002, -0.0001], [0.0001, -0.0001, 0.0001], [0.0, 0.0001, 0.0001], [0.0, 0.0001, 0.0], [0.0001, -0.0001, -0.0001], [0.0, 0.0, 0.0001], [0.0, 0.0002, -0.0001], [-0.0001, -0.0001, -0.0001], [0.0003, 0.0, 0.0], [0.0001, 0.0, 0.0], [0.0002, 0.0, 0.0], [0.0001, 0.0002, -0.0001], [-0.0919, 0.072, -0.0548]]}

# C#CCC/C(O)=C\OC(F)(F)F

{"atoms": ["C", "C", "C", "C", "C", "O", "C", "O", "C", "F", "F", "F", "H", "H", "H", "H", "H", "H", "H"],
 "positions": [[1.489, -1.963, 6.752], [1.181, -2.57, 4.576], [0.828, -3.199, 1.907], [1.455, -0.989, 0.128], [-0.268, 1.229, 0.441], [-0.119, 2.582, 2.624], [-1.912, 2.017, -1.298], [-2.176, 0.683, -3.565], [-1.497, 1.97, -5.649], [-2.019, 0.55, -7.632], [0.969, 2.506, -5.684], [-2.729, 4.156, -5.881], [1.825, -1.333, 9.261], [2.04, -4.798, 1.441], [-1.12, -3.799, 1.602], [1.331, -1.656, -1.81], [3.392, -0.37, 0.47], [0.548, 1.515, 3.943], [-3.148, 3.616, -1.041]],
 "forces": [[0.0141, 0.0266, 0.1046], [-0.0003, -0.0006, -0.0012], [-0.0003, -0.0001, -0.0009], [-0.0002, -0.0005, -0.0003], [0.0002, -0.0001, 0.0003], [-0.0001, 0.0002, 0.0001], [0.0, 0.0, -0.0001], [-0.0002, 0.0, 0.0002], [0.0008, 0.0002, 0.0001], [0.0, -0.0002, -0.0003], [-0.0004, -0.0001, 0.0001], [-0.0002, 0.0001, -0.0001], [-0.0137, -0.0258, -0.1027], [0.0, 0.0001, 0.0], [0.0001, 0.0, 0.0], [0.0, 0.0001, 0.0001], [0.0002, 0.0001, 0.0001], [0.0, -0.0001, 0.0], [0.0, 0.0, 0.0]]}